**Geometry, computed (isolated molecules, Å, at the energy minimum)**

C=C[C@@H]1CC[C@@H]1c1cccs1, C10H12S:

23
C10H12S
H -0.817 -3.684 -0.232
C 1.577 2.004 1.778
H 0.844 0.094 -1.942
H 1.138 2.087 -0.388
H -1.577 -1.596 -1.152
S -0.364 0.501 2.462
C -0.207 -0.167 -2.061
C -0.227 0.902 0.793
C 0.086 -3.180 0.088
C 0.859 1.710 0.584
H 0.828 -3.771 0.606
H 1.350 1.473 3.901
C 0.273 -1.882 -0.150
H 2.456 2.628 1.817
C -0.700 -1.015 -0.863
H -2.177 0.251 0.263
H -0.362 -0.578 -3.055
H 1.187 -1.403 0.186
C -1.189 0.321 -0.190
C -1.134 0.973 -1.593
H -2.107 0.924 -2.078
H -0.762 1.994 -1.650
C 1.023 1.414 2.877

Rotational constants (GHz): 1.475, 0.773, 0.618

C=CC[C@@H]1CC[C@@H]1C(=C)C, C10H16:

26
C10H16
H -2.382 -0.872 1.506
H 2.724 3.655 0.674
C -0.825 -0.735 -0.744
H 1.476 -0.267 0.917
C -0.841 -1.747 0.355
H 2.911 1.444 -0.298
H -0.929 -1.257 -1.701
H -1.959 0.846 0.264
C -0.600 1.302 -1.389
H -0.062 -3.430 -0.718
H -1.648 -2.428 2.177
C -1.666 -1.675 1.401
C 0.393 0.237 -0.870
H 1.161 -2.482 0.106
H -0.665 1.296 -2.476
H 0.240 0.953 1.161
C 2.046 1.692 0.309
C -1.751 0.497 -0.745
C 0.144 -2.869 0.195
H -0.440 2.323 -1.047
C 1.954 2.914 0.832
H 1.174 -0.074 -1.566
H 1.106 3.199 1.441
C 1.017 0.619 0.469
H 0.109 -3.556 1.038
H -2.688 0.416 -1.291

Rotational constants (GHz): 2.011, 0.844, 0.732

C=CC[C@@H]1CC[C@@H]1C(C)C, C10H18:

28
C10H18
H -2.005 3.890 -2.220
C -0.415 0.194 1.798
C -1.043 0.044 -0.266
C -1.299 3.288 -1.668
C 1.301 -2.123 -0.907
H 3.051 -2.000 1.213
H -0.682 -1.752 0.893
C -0.148 -0.824 0.667
C -1.653 0.675 1.008
C 1.278 -1.167 0.280
H 2.323 -2.352 -1.210
H -0.652 3.798 -0.965
H -0.571 -0.193 2.802
C 2.017 -1.769 1.470
H -1.852 1.745 0.973
H -2.555 0.155 1.325
C -0.283 1.065 -1.109
H 0.362 0.958 1.833
H -1.734 -0.509 -0.905
H -1.888 1.494 -2.557
H 0.777 -1.708 -1.768
H 2.024 -1.087 2.320
H 0.354 0.542 -1.827
H 1.535 -2.696 1.787
H 0.812 -3.063 -0.642
H 0.374 1.665 -0.475
H 1.789 -0.242 -0.005
C -1.219 1.970 -1.846

Rotational constants (GHz): 2.226, 0.761, 0.648

C=CC[C@@H]1CC[C@@H]1C(N)=O, C8H13NO:

23
C8H13NO
C -0.730 -2.041 0.929
H -1.596 -2.607 0.601
H 1.317 -0.413 1.153
H -2.440 1.485 -1.391
N -1.978 1.190 -0.549
H 0.240 -2.281 -1.007
C -0.804 -0.517 0.710
O -2.196 -0.962 -1.203
C 0.521 -2.082 0.026
C 1.157 2.328 0.630
H 1.662 2.379 -1.388
C 1.197 0.294 -0.870
H 0.858 1.759 1.500
H 2.165 -0.093 -1.206
H -1.369 1.848 -0.096
C 1.354 1.753 -0.558
H 0.530 0.184 -1.732
H 1.308 3.389 0.764
C 0.699 -0.569 0.267
H 1.343 -2.733 0.316
H -0.493 -2.275 1.965
H -1.025 0.108 1.575
C -1.720 -0.145 -0.436

Rotational constants (GHz): 1.780, 1.187, 0.886

C=CC[C@@H]1CC[C@H]1C(N)=O, C8H13NO:

23
C8H13NO
H -0.936 2.040 0.273
H 0.567 -2.613 0.661
C -0.754 -1.007 -1.057
H -0.578 -1.695 -1.890
H 1.546 -1.231 2.496
C 1.290 -1.864 0.338
H 1.261 -0.223 -1.103
N -0.069 2.403 0.628
C 0.580 0.087 0.947
H -0.932 0.800 -2.310
C -1.455 0.215 -1.559
H -0.382 -0.032 1.452
H 2.636 -0.440 1.339
C -2.651 0.626 -1.134
H -3.116 1.518 -1.531
C 0.963 1.545 0.873
H -1.397 -1.527 -0.342
C 0.581 -0.705 -0.397
H 0.178 3.350 0.401
O 2.109 1.932 1.014
H 2.107 -2.360 -0.181
H -3.202 0.066 -0.390
C 1.652 -0.883 1.472

Rotational constants (GHz): 1.630, 1.153, 0.744

C=CC[C@@H]1CC[C@@H]1C1CC1, C10H16:

26
C10H16
H 2.011 0.766 -1.977
H -2.571 3.488 2.017
H -1.483 -0.375 1.066
H 2.042 1.946 0.224
C 1.050 1.679 -0.136
C 0.426 0.527 0.687
H 0.452 2.583 -0.233
C -1.568 1.666 1.670
H 1.005 -2.929 0.829
C 0.302 -2.928 0.009
H 1.975 -0.798 -0.066
H -2.562 2.885 0.271
C 0.171 -1.655 -0.780
C 1.121 0.728 -1.353
H -1.288 1.552 2.713
H 0.817 0.392 1.697
C -2.268 2.737 1.302
H -1.499 0.782 -0.260
H 0.242 0.819 -1.990
C 0.859 -2.845 -1.387
H 1.932 -2.795 -1.498
C -1.097 0.594 0.739
H -0.581 -3.529 0.166
H 0.346 -3.389 -2.165
H -0.817 -1.437 -1.166
C 0.981 -0.464 -0.378

Rotational constants (GHz): 2.439, 0.754, 0.637